Bond dissociation enthalpy by substituent (calculated, gas phase, 298.15 K, ±2 kJ/mol)

substituent: molecule, product, bond dissociation enthalpy (kJ/mol)
formyl: COC(O)(CC=O)C(F)F, COC(O)([CH]C=O)C(F)F + [H], 394
acetamido: COC(O)(CNC(C)=O)C(F)F, COC(O)([CH]NC(C)=O)C(F)F + [H], 396
carboxy: COC(O)(CC(=O)O)C(F)F, COC(O)([CH]C(=O)O)C(F)F + [H], 408
cyanomethyl: COC(O)(CCC#N)C(F)F, COC(O)([CH]CC#N)C(F)F + [H], 422
H: COC(C)(O)C(F)F, [CH2]C(O)(OC)C(F)F + [H], 434
methylsulfonyl: COC(O)(CS(C)(=O)=O)C(F)F, COC(O)([CH]S(C)(=O)=O)C(F)F + [H], 436

methyl: Cc1cccc(O)c1, Cc1c[c]cc(O)c1 + [H], 471
cyclopropyl: Oc1cccc(C2CC2)c1, Oc1c[c]cc(C2CC2)c1 + [H], 471
methylthio: CSc1cccc(O)c1, CSc1c[c]cc(O)c1 + [H], 471
H: phenol (Oc1ccccc1), Oc1c[c]ccc1 + [H], 471
phenyl: Oc1cccc(-c2ccccc2)c1, Oc1c[c]cc(-c2ccccc2)c1 + [H], 471
hydroxy: Oc1cccc(O)c1, Oc1c[c]cc(O)c1 + [H], 472
carboxy: O=C(O)c1cccc(O)c1, O=C(O)c1c[c]cc(O)c1 + [H], 473
nitro: O=[N+]([O-])c1cccc(O)c1, O=[N+]([O-])c1c[c]cc(O)c1 + [H], 475

acetoxy: CC(=O)ONC(=S)NC(C)(C)C, CC(=O)O[N]C(=S)NC(C)(C)C + [H], 375
H: CC(C)(C)NC(N)=S, CC(C)(C)NC([NH])=S + [H], 396
cyclobutyl: CC(C)(C)NC(=S)NC1CCC1, CC(C)(C)NC(=S)[N]C1CCC1 + [H], 397
hydroxymethyl: CC(C)(C)NC(=S)NCO, CC(C)(C)NC(=S)[N]CO + [H], 410
2-oxopropyl: CC(=O)CNC(=S)NC(C)(C)C, CC(=O)C[N]C(=S)NC(C)(C)C + [H], 412
methoxymethyl: COCNC(=S)NC(C)(C)C, COC[N]C(=S)NC(C)(C)C + [H], 418